Calculated enthalpies of isomers of C19H28 (gas phase, 298.15 K, ±0.3 kcal/mol)

isomer: enthalpy above the lowest of these (kcal/mol)
- c1ccc(CC[C@]23CCCCCC[C@H]2CCC3)cc1: 0.0
- c1ccc(CC[C@]23CCCCCC[C@@H]2CCC3)cc1: 0.7